# Electron affinities of radicals, computed (gas phase, 298.15 K, from a machine-learned potential, ±0.5 kcal/mol)

radical	anion	electron affinity (kcal/mol)
CC(C)C(C)O[O]	CC(C)C(C)O[O-]	29.4
[C]#Cc1ccc(S)cc1	[C-]#Cc1ccc(S)cc1	75.5
C#Cc1ccc([S])cc1	C#Cc1ccc([S-])cc1	60.2
[NH]CC(CF)C1CO1	[NH-]CC(CF)C1CO1	26.4
[CH2]C(=O)NC1CNCO1	[CH2-]C(=O)NC1CNCO1	44.3
CC(=O)[N]C1CNCO1	CC(=O)[N-]C1CNCO1	66.0
CC(=O)NC1C[N]CO1	CC(=O)NC1C[N-]CO1	37.4
COC(=O)C=CC(O)[S]	COC(=O)C=CC(O)[S-]	66.1
[C]#CCCCl	[C-]#CCCCl	74.1